# Computed reaction energies (gas phase, 298.15 K, from a machine-learned potential, ±3 kJ/mol)

reaction	type	ΔH (kJ/mol)
CC(=O)OC(CO)OP(=O)(O)O + methane (C) → CC(=O)OC(C)OP(=O)(O)O + methanol (CO)	exchange of groups with methane	26.0
CC(=O)OC(CO)OP(=O)(O)O → C=C(OC(C)=O)OP(=O)(O)O + water (O)	loss of water	53.5
CN(C)c1coc(Cl)n1 + chlorine (ClCl) → CN(CCl)c1coc(Cl)n1 + hydrogen chloride (Cl)	chlorination of a saturated carbon	-137.6
CN(C)c1coc(Cl)n1 + chlorine (ClCl) → CN(C)c1nc(Cl)oc1Cl + hydrogen chloride (Cl)	chlorination of the aromatic ring	-95.4
Nc1cccc(C(=O)Cc2ccccc2)c1 + hydrogen cyanide (C#N) → N#CC(O)(Cc1ccccc1)c1cccc(N)c1	addition of hydrogen cyanide to the carbonyl group	-43.0
Nc1cccc(C(=O)Cc2ccccc2)c1 + chlorine (ClCl) → Nc1cccc(C(=O)C(Cl)c2ccccc2)c1 + hydrogen chloride (Cl)	chlorination of a saturated carbon	-108.0
O=Cc1cc(Cl)cc(CO)c1 + methanol (CO) → COC(O)c1cc(Cl)cc(CO)c1	addition of methanol to the carbonyl group	-36.9
O=Cc1cc(Cl)cc(CO)c1 → O=Cc1cc(Cl)cc(C=O)c1 + hydrogen ([H][H])	loss of hydrogen from the alcohol	63.8